**Bond strengths, computed (isolated molecules, 298.15 K, ±2 kJ/mol)**

COC(=O)c1cccc(C=CCS(C)(=O)=O)c1

bond: radicals formed | bond dissociation enthalpy (kJ/mol)
C-S: [CH2]C=Cc1cccc(C(=O)OC)c1 + C[S](=O)=O | 226.1
C-S: COC(=O)c1cccc(C=CC[S](=O)=O)c1 + [CH3] (methyl radical) | 302.5
C-H: COC(=O)c1cccc(C=C[CH]S(C)(=O)=O)c1 + [H] (hydrogen atom) | 348.6
C-O: [CH3] (methyl radical) + CS(=O)(=O)CC=Cc1cccc(C([O])=O)c1 | 368.6
C-H: [CH2]OC(=O)c1cccc(C=CCS(C)(=O)=O)c1 + [H] (hydrogen atom) | 415.4
C-O: C[O] (methoxy radical) + CS(=O)(=O)CC=Cc1cccc([C]=O)c1 | 422.4
C-H: [CH2]S(=O)(=O)CC=Cc1cccc(C(=O)OC)c1 + [H] (hydrogen atom) | 437.3
C-H: COC(=O)c1cccc([C]=CCS(C)(=O)=O)c1 + [H] (hydrogen atom) | 438.7
C-C: [CH]=Cc1cccc(C(=O)OC)c1 + [CH2]S(C)(=O)=O | 439.6
C-C: CO[C]=O + CS(=O)(=O)CC=Cc1c[c]ccc1 | 451.3
C-H: COC(=O)c1cccc(C=[C]CS(C)(=O)=O)c1 + [H] (hydrogen atom) | 462.1
C-H: COC(=O)c1cc[c]c(C=CCS(C)(=O)=O)c1 + [H] (hydrogen atom) | 470.8
C-H: COC(=O)c1c[c]cc(C=CCS(C)(=O)=O)c1 + [H] (hydrogen atom) | 473.2
C-H: COC(=O)c1[c]c(C=CCS(C)(=O)=O)ccc1 + [H] (hydrogen atom) | 477.6
C-H: COC(=O)c1[c]ccc(C=CCS(C)(=O)=O)c1 + [H] (hydrogen atom) | 477.7
C-C: COC(=O)c1c[c]ccc1 + [CH]=CCS(C)(=O)=O | 492.3

COC(=O)c1cccc(C=CCSC)c1

C-S: [CH2]C=Cc1cccc(C(=O)OC)c1 + C[S] | 231.1
C-S: COC(=O)c1cccc(C=CC[S])c1 + [CH3] (methyl radical) | 313.8
C-H: COC(=O)c1cccc(C=C[CH]SC)c1 + [H] (hydrogen atom) | 330.5
C-O: [CH3] (methyl radical) + CSCC=Cc1cccc(C([O])=O)c1 | 366.6
C-H: [CH2]SCC=Cc1cccc(C(=O)OC)c1 + [H] (hydrogen atom) | 394.0
C-C: [CH]=Cc1cccc(C(=O)OC)c1 + [CH2]SC | 395.9
C-H: [CH2]OC(=O)c1cccc(C=CCSC)c1 + [H] (hydrogen atom) | 414.9
C-O: C[O] (methoxy radical) + CSCC=Cc1cccc([C]=O)c1 | 421.0
C-H: COC(=O)c1cccc([C]=CCSC)c1 + [H] (hydrogen atom) | 437.6
C-C: CO[C]=O + CSCC=Cc1c[c]ccc1 | 450.8
C-H: COC(=O)c1cccc(C=[C]CSC)c1 + [H] (hydrogen atom) | 457.2
C-H: COC(=O)c1cc[c]c(C=CCSC)c1 + [H] (hydrogen atom) | 469.6
C-H: COC(=O)c1c[c]cc(C=CCSC)c1 + [H] (hydrogen atom) | 472.2
C-H: COC(=O)c1[c]c(C=CCSC)ccc1 + [H] (hydrogen atom) | 476.8
C-H: COC(=O)c1[c]ccc(C=CCSC)c1 + [H] (hydrogen atom) | 477.3
C-C: COC(=O)c1c[c]ccc1 + [CH]=CCSC | 491.4

COCC=Cc1cccc(C(=O)O)c1

C-O: C[O] (methoxy radical) + [CH2]C=Cc1cccc(C(=O)O)c1 | 277.2
C-H: CO[CH]C=Cc1cccc(C(=O)O)c1 + [H] (hydrogen atom) | 318.8
C-O: [CH3] (methyl radical) + [O]CC=Cc1cccc(C(=O)O)c1 | 352.6
C-H: [CH2]OCC=Cc1cccc(C(=O)O)c1 + [H] (hydrogen atom) | 404.3
C-C: [CH2]OC + [CH]=Cc1cccc(C(=O)O)c1 | 407.8
C-H: COCC=[C]c1cccc(C(=O)O)c1 + [H] (hydrogen atom) | 439.7
C-C: COCC=Cc1c[c]ccc1 + O=[C]O | 447.8
O-H: COCC=Cc1cccc(C([O])=O)c1 + [H] (hydrogen atom) | 457.1
C-O: COCC=Cc1cccc([C]=O)c1 + [OH] (hydroxyl radical) | 458.4
C-H: COC[C]=Cc1cccc(C(=O)O)c1 + [H] (hydrogen atom) | 458.9
C-H: COCC=Cc1[c]c(C(=O)O)ccc1 + [H] (hydrogen atom) | 472.9
C-H: COCC=Cc1c[c]cc(C(=O)O)c1 + [H] (hydrogen atom) | 473.3
C-H: COCC=Cc1[c]ccc(C(=O)O)c1 + [H] (hydrogen atom) | 474.3
C-H: COCC=Cc1cc[c]c(C(=O)O)c1 + [H] (hydrogen atom) | 477.7
C-C: [CH]=CCOC + O=C(O)c1c[c]ccc1 | 491.1

COCC=Cc1cccc(C(C)C)c1

C-O: C[O] (methoxy radical) + [CH2]C=Cc1cccc(C(C)C)c1 | 275.9
C-H: CO[CH]C=Cc1cccc(C(C)C)c1 + [H] (hydrogen atom) | 319.5
C-C: C[CH]c1cccc(C=CCOC)c1 + [CH3] (methyl radical) | 320.0
C-O: [CH3] (methyl radical) + CC(C)c1cccc(C=CC[O])c1 | 351.0
C-H: COCC=Cc1cccc([C](C)C)c1 + [H] (hydrogen atom) | 371.6
C-H: [CH2]OCC=Cc1cccc(C(C)C)c1 + [H] (hydrogen atom) | 402.1
C-C: [CH2]OC + [CH]=Cc1cccc(C(C)C)c1 | 407.0
C-C: COCC=Cc1c[c]ccc1 + C[CH]C (isopropyl radical) | 421.5
C-H: [CH2]C(C)c1cccc(C=CCOC)c1 + [H] (hydrogen atom) | 424.7
C-H: COCC=[C]c1cccc(C(C)C)c1 + [H] (hydrogen atom) | 434.4
C-H: COC[C]=Cc1cccc(C(C)C)c1 + [H] (hydrogen atom) | 456.8
C-H: COCC=Cc1[c]c(C(C)C)ccc1 + [H] (hydrogen atom) | 466.3
C-H: COCC=Cc1c[c]cc(C(C)C)c1 + [H] (hydrogen atom) | 470.3
C-H: COCC=Cc1[c]ccc(C(C)C)c1 + [H] (hydrogen atom) | 470.5
C-H: COCC=Cc1cc[c]c(C(C)C)c1 + [H] (hydrogen atom) | 472.1
C-C: [CH]=CCOC + CC(C)c1c[c]ccc1 | 488.2